## Reaction enthalpies from bond strengths (calculated, gas phase, 298.15 K, bond dissociation enthalpies in kJ/mol, machine-learned potential, ±2 kJ/mol)

[N-]=[N+]=CCC=O + S (hydrogen sulfide) → O=CS + CC=[N+]=[N-]: ΔH -8 kJ/mol
  broken: C-C in [N-]=[N+]=CCC=O 269, S-H in S (hydrogen sulfide) 380
  formed: C-S in O=CS 309, C-H in CC=[N+]=[N-] 348

[N-]=[N+]=CCc1ccc(C(F)(F)F)cc1 + CCl (chloromethane) → C (methane) + [N-]=[N+]=CC(Cl)c1ccc(C(F)(F)F)cc1: ΔH -21 kJ/mol
  broken: H-C in [N-]=[N+]=CCc1ccc(C(F)(F)F)cc1 310, C-Cl in CCl (chloromethane) 350
  formed: H-C in C (methane) 438, C-Cl in [N-]=[N+]=CC(Cl)c1ccc(C(F)(F)F)cc1 243